Calculated electron affinities of radicals (isolated molecules, 298.15 K, ±0.5 kcal/mol):

radical                      anion                         electron affinity (kcal/mol)
COC(=O)[C](C)CCOC(C)=O       COC(=O)[C-](C)CCOC(C)=O       35.9
[CH2]C(=O)OCCC(C)C(=O)OC     [CH2-]C(=O)OCCC(C)C(=O)OC     44.5
COC(=O)[C](C)CCS             COC(=O)[C-](C)CCS             40.0
COC(=O)C(C)CC[S]             COC(=O)C(C)CC[S-]             51.3
COC(=O)[C](C)CCS(C)(=O)=O    COC(=O)[C-](C)CCS(C)(=O)=O    44.3
COC(=O)C(C)C[CH]S(C)(=O)=O   COC(=O)C(C)C[CH-]S(C)(=O)=O   49.7
[CH2]S(=O)(=O)CCC(C)C(=O)OC  [CH2-]S(=O)(=O)CCC(C)C(=O)OC  53.6
COC(=O)[C](C)CC[N+](=O)[O-]  COC(=O)[C-](C)CC[N+](=O)[O-]  46.0
COC(=O)[CH]CC(C)C            COC(=O)[CH-]CC(C)C            37.5
COC(=O)[CH]CC(C)C#N          COC(=O)[CH-]CC(C)C#N          48.7
COC(=O)CC[C](C)C#N           COC(=O)CC[C-](C)C#N           31.5
COC(=O)[CH]CC(C)C(F)(F)F     COC(=O)[CH-]CC(C)C(F)(F)F     45.3
COC(=O)[CH]CC(C)CN           COC(=O)[CH-]CC(C)CN           42.5
COC(=O)CCC(C)C[NH]           COC(=O)CCC(C)C[NH-]           22.5